Computed conformers (gas phase, atoms numbered as in the SMILES, hydrogens last, ±0.4 kJ/mol)

C(#C[C@]12CCS[C@H]1Cc1ccccc12)n1cnc2c1CCS2:

| conformer | shape | relative energy (kJ/mol) |
| --- | --- | --- |
| 1 | differs in other angles | 0.00 |
| 2 | differs in other angles | 1.57 |
| 3 | differs in other angles | 3.78 |
| 4 | differs in other angles | 4.74 |
| 5 | differs in other angles | 4.84 |

C(#C[C@]12CCS[C@@H]1Cc1ccccc12)n1cnc2c1CCS2:

| conformer | shape | relative energy (kJ/mol) |
| --- | --- | --- |
| 1 | differs in other angles | 0.00 |
| 2 | differs in other angles | 1.24 |
| 3 | differs in other angles | 3.77 |
| 4 | differs in other angles | 4.59 |

CCc1ccc2c(n1)CC[C@H]2C/C=N\O:

| conformer | shape | relative energy (kJ/mol) |
| --- | --- | --- |
| 1 | C1-C2-C3-C4 108°; C10-C11-C12-C13 -66°; C11-C12-C13-N14 103°; C13-N14-O15-H31 179° | 0.00 |
| 2 | C1-C2-C3-C4 111°; C10-C11-C12-C13 -62°; C11-C12-C13-N14 -80°; C13-N14-O15-H31 -179° | 0.23 |
| 3 | C1-C2-C3-C4 -108°; C10-C11-C12-C13 -61°; C11-C12-C13-N14 -81°; C13-N14-O15-H31 -178° | 0.25 |
| 4 | C1-C2-C3-C4 -109°; C10-C11-C12-C13 61°; C11-C12-C13-N14 -104°; C13-N14-O15-H31 -179° | 1.18 |